Conformers, computed (isolated molecules, atoms numbered as in the SMILES, hydrogens last, machine-learned potential, ±0.004 eV):

O=C(O)[C@@H]1Sc2ncncc2[C@@H]1O[C@]1(Cl)CC[C@@H]2CS[C@@]2(Br)[C@H]1O:

conformer: shape | relative energy (eV)
1: O1-C2-O3-H25 -1°; O1-C2-C4-S5 -131°; C11-C12-O13-C14 142°; C12-O13-C14-Cl15 -63°; C21-C23-O24-H38 57° | 0.000
2: O1-C2-O3-H25 1°; O1-C2-C4-S5 45°; C11-C12-O13-C14 139°; C12-O13-C14-Cl15 -62°; C21-C23-O24-H38 59° | 0.028
3: O1-C2-O3-H25 3°; O1-C2-C4-S5 -2°; C11-C12-O13-C14 102°; C12-O13-C14-Cl15 -75°; C21-C23-O24-H38 67° | 0.055
4: O1-C2-O3-H25 -175°; O1-C2-C4-S5 -159°; C11-C12-O13-C14 110°; C12-O13-C14-Cl15 -75°; C21-C23-O24-H38 58° | 0.153
5: O1-C2-O3-H25 -3°; O1-C2-C4-S5 167°; C11-C12-O13-C14 70°; C12-O13-C14-Cl15 34°; C21-C23-O24-H38 175°; O13 on C14 axial; Cl15 on C14 equatorial; C19 on C18 equatorial; S20 on C21 equatorial; Br22 on C21 axial; O24 on C23 axial | 0.170

CO[C@@H]1N[C@H](N)O[C@@](S)([N+](=O)[O-])[C@@H]1[C@@H](Br)O[C@H]1CCCC[C@H]1S:

1: C1-O2-C3-N4 -71°; N4-C5-N6-H30 166°; O7-C8-S9-H32 109°; O7-C8-N10-O11 -104°; C8-C13-C14-Br15 61° | 0.000
2: C1-O2-C3-N4 -72°; N4-C5-N6-H30 -61°; O7-C8-S9-H32 52°; O7-C8-N10-O11 151°; C8-C13-C14-Br15 -45°; O2 on C3 equatorial; N6 on C5 equatorial; S9 on C8 equatorial; N10 on C8 axial; C14 on C13 axial; O16 on C17 equatorial; S23 on C22 axial | 0.001
3: C1-O2-C3-N4 -75°; N4-C5-N6-H30 -61°; O7-C8-S9-H32 -53°; O7-C8-N10-O11 177°; C8-C13-C14-Br15 -35°; O2 on C3 equatorial; N6 on C5 equatorial; S9 on C8 equatorial; N10 on C8 axial; C14 on C13 axial; O16 on C17 axial; S23 on C22 equatorial | 0.012
4: C1-O2-C3-N4 -77°; N4-C5-N6-H30 -55°; O7-C8-S9-H32 -68°; O7-C8-N10-O11 -106°; C8-C13-C14-Br15 66° | 0.207

CS(=O)(=O)N1CCN(C#N)CC1:

1: C1-S2-N5-C6 70° | 0.000
2: C1-S2-N5-C6 -70° | 0.011
3: C1-S2-N5-C6 94° | 0.047
4: C1-S2-N5-C6 120° | 0.058
5: C1-S2-N5-C6 -81° | 0.102

CN(c1cnc(CS[C@@H]2C[C@@H]3CCCNC[C@H]3C2)s1)[C@H](O)P(C)C:

1: C1-N2-C3-C4 -3°; N5-C6-C7-S8 112°; C6-C7-S8-C9 -58°; C7-S8-C9-C10 -159°; C1-N2-C20-O21 68° | 0.000
2: C1-N2-C3-C4 5°; N5-C6-C7-S8 112°; C6-C7-S8-C9 -55°; C7-S8-C9-C10 78°; C1-N2-C20-O21 -81° | 0.062
3: C1-N2-C3-C4 5°; N5-C6-C7-S8 -131°; C6-C7-S8-C9 -172°; C7-S8-C9-C10 -171°; C1-N2-C20-O21 58° | 0.100
4: C1-N2-C3-C4 3°; N5-C6-C7-S8 129°; C6-C7-S8-C9 174°; C7-S8-C9-C10 -63°; C1-N2-C20-O21 56° | 0.141
5: C1-N2-C3-C4 0°; N5-C6-C7-S8 62°; C6-C7-S8-C9 89°; C7-S8-C9-C10 64°; C1-N2-C20-O21 68° | 0.226